Calculated geometry (gas phase, Å, at the energy minimum)

37
C12H19N3O2S
N 2.6488 0.0755 -1.8523
H 0.3014 0.7262 2.6993
H 2.0942 -1.7326 -3.8775
H -3.5506 -2.5039 2.8483
H -1.6397 0.2317 -1.0869
C -1.2170 0.7105 1.0029
C 0.1642 1.0285 1.6635
C -0.9199 -0.0226 -0.3096
N -2.2275 0.0886 1.8198
H -3.0460 0.6178 2.0600
H 0.5233 -2.4693 -3.5830
H -1.4431 2.5520 -0.2076
O -0.1194 0.4604 -3.3835
H -2.2307 2.6612 1.3806
H 0.7145 -1.3582 -4.9559
S 2.8108 1.1648 0.7044
C -2.0112 -1.1047 2.4314
C 1.0204 -1.5634 -3.9349
H 2.6093 1.0144 -2.2351
C -3.1294 -1.6116 3.3069
C 0.5016 0.4244 -0.6462
H 0.5913 2.9514 0.9354
H -0.9447 -1.0987 -0.1299
H 4.4414 0.4454 -0.8658
H -3.9215 -0.8808 3.4547
H 0.4820 1.4538 -1.0156
C 1.2756 -0.4053 -1.6520
C 0.6345 -0.4227 -3.0371
H 3.5016 -0.9251 -0.2560
O -0.9764 -1.7327 2.2690
C -1.3874 2.2325 0.8344
C 1.1781 0.3982 0.7273
C 3.4378 0.0919 -0.6429
N -0.0945 2.4804 1.5120
H -2.7123 -1.8961 4.2692
H 1.3499 -1.4383 -1.2922
H 1.2905 -0.6437 1.0446
SMILES: CC(=O)N[C@@]12CN[C@@H]1[C@@H]1SCN[C@H](C(C)=O)[C@H]1C2

37
C12H19N3O2S
C -0.3649 -0.2027 1.4644
H -3.5682 -1.0261 -3.6016
H 0.3380 1.3007 -1.4460
N 1.6934 1.5138 0.7346
H -1.4797 1.0790 0.0739
O 2.5286 2.4664 -1.1471
C 0.9596 -0.7907 1.0436
H 2.8580 -1.4572 -0.4261
H 2.5157 3.5921 1.9379
C -0.9044 0.1566 0.0175
H 0.7394 -1.6943 0.4564
H -1.9561 -1.7455 -3.4216
H 1.8828 1.4668 1.7234
S -1.4622 -1.1332 2.5599
H 3.6901 4.0148 0.6697
C -2.3672 -2.1625 1.3633
H -1.1989 -1.7842 -0.8772
H -3.2700 -2.3124 -2.3933
N 2.3221 -0.9067 1.6187
H -3.4634 -0.6662 0.5563
H -3.1812 -2.6036 1.9348
H 2.5587 -1.8336 1.9494
C 2.8182 -0.5810 0.2249
C 1.4998 0.2290 0.0685
H 0.3996 -0.4485 -1.6634
H 3.7483 -0.0210 0.1896
H 2.0256 4.5663 0.5437
N -2.8830 -1.4334 0.2331
O -2.7190 0.7813 -2.0191
C 0.3562 0.3518 -0.9214
C -1.8034 -0.9134 -0.6004
C 2.3108 2.5243 0.0498
C -2.8583 -1.4360 -2.8903
H -0.2116 0.7289 2.0054
C -2.4794 -0.3960 -1.8745
C 2.6572 3.7425 0.8701
H -1.7312 -2.9661 0.9931
SMILES: CC(=O)N[C@@]12CN[C@H]1[C@@H]1SCN[C@@H](C(C)=O)[C@@H]1C2

49
C15H29FN2OSi
Si -1.5940 -0.1667 -2.0312
N -1.4699 0.6430 2.5910
H 2.1593 -2.4071 2.9411
H 1.0866 2.8571 2.0022
C 3.1599 0.7406 0.6205
C -1.5026 0.1028 1.2429
H 1.1694 -1.0235 -2.4920
H -3.9038 -0.9872 -2.2594
N 0.6761 -0.9951 1.4457
H -0.9996 2.1575 -2.7265
C -1.1644 -0.9950 -3.6583
C 0.6464 1.8581 2.0510
C 1.9577 1.3565 -0.0970
C -0.7601 1.9122 2.6502
C 0.3596 -2.2919 1.7040
C -1.8990 1.6427 -2.3898
C -3.1950 -0.9328 -1.4306
H -1.0351 -0.0277 3.2123
H -2.6443 1.7133 -3.1857
H -0.9055 -2.0465 -3.5222
H 4.0715 1.0666 0.1209
O -0.6581 -2.8337 1.3038
H -0.7102 2.2395 3.6882
H -2.2796 2.1778 -1.5213
H 0.8593 -3.5498 3.3409
H 2.1521 2.4301 -0.1751
H -3.6645 -0.3581 -0.6332
H -2.0136 -0.8561 1.2522
F -0.2156 2.1564 -0.0949
H 1.1555 1.4398 -2.0922
C 1.2116 -0.6205 -1.4810
H 1.8781 -1.2857 -0.9235
H -0.3309 -0.5058 -4.1641
H 3.1551 -0.3484 0.5847
H 2.7790 0.7769 -1.9987
H 3.2325 1.0583 1.6606
H -3.0346 -1.9466 -1.0600
C -0.1850 -0.6504 -0.8376
C 0.6138 1.2865 0.6400
H -2.0259 -0.9498 -4.3271
H 1.8349 -3.8060 1.9017
H -2.0748 0.7927 0.6228
H -0.4534 -1.7049 -0.6990
C 1.8030 0.7837 -1.5088
C -0.1120 -0.0835 0.5984
C 1.3778 -3.0443 2.5306
H 1.2880 1.2530 2.6930
H 1.5559 -0.6770 1.8052
H -1.3515 2.6490 2.1053
SMILES: CC(=O)N[C@@]12CNCC[C@@]1(F)[C@@H](C)CC[C@@H]2[Si](C)(C)C